Calculated conformers of NNc1nncnc1S (gas phase, atoms numbered as in the SMILES, hydrogens last, ±0.4 kJ/mol):

conformer: shape | energy above the lowest (kJ/mol)
1: H10-N1-N2-C3 87°; N1-N2-C3-N4 -11°; N7-C8-S9-H14 7° | 0.0
2: H10-N1-N2-C3 90°; N1-N2-C3-N4 -9°; N7-C8-S9-H14 -157° | 4.9
3: H10-N1-N2-C3 -92°; N1-N2-C3-N4 139°; N7-C8-S9-H14 11° | 9.9